Enthalpies of homolysis (computed, gas phase, 298.15 K, ±0.5 kcal/mol)

**C=COC(C=CC1CCC1)NC(C)=O**

| bond | radicals formed | enthalpy of homolysis (kcal/mol) |
| --- | --- | --- |
| C-O | C=C[O] + CC(=O)N[CH]C=CC1CCC1 | 49.0 |
| C-N | C=CO[CH]C=CC1CCC1 + CC([NH])=O | 83.1 |
| C-H | C=COC(C=C[C]1CCC1)NC(C)=O + [H] (hydrogen atom) | 85.0 |
| C-H | C=CO[C](C=CC1CCC1)NC(C)=O + [H] (hydrogen atom) | 85.3 |
| C-C | C=COC(C=CC1CCC1)N[C]=O + [CH3] (methyl radical) | 88.8 |
| C-N | C=COC([NH])C=CC1CCC1 + C[C]=O (acetyl radical) | 97.2 |
| C-C | C=CO[CH]NC(C)=O + [CH]=CC1CCC1 | 98.1 |
| C-H | [CH2]C(=O)NC(C=CC1CCC1)OC=C + [H] (hydrogen atom) | 98.7 |
| C-H | C=COC(C=CC1C[CH]C1)NC(C)=O + [H] (hydrogen atom) | 100.3 |
| C-H | C=COC(C=CC1[CH]CC1)NC(C)=O + [H] (hydrogen atom) | 101.0 |
| C-O | [CH]=C (vinyl radical) + CC(=O)NC([O])C=CC1CCC1 | 101.4 |
| C-C | [CH]=CC(NC(C)=O)OC=C + [CH]1CCC1 | 103.3 |
| N-H | C=COC(C=CC1CCC1)[N]C(C)=O + [H] (hydrogen atom) | 108.0 |
| C-H | C=COC(C=[C]C1CCC1)NC(C)=O + [H] (hydrogen atom) | 108.5 |
| C-H | C=[C]OC(C=CC1CCC1)NC(C)=O + [H] (hydrogen atom) | 110.4 |
| C-H | C=COC([C]=CC1CCC1)NC(C)=O + [H] (hydrogen atom) | 111.2 |
| C-H | [CH]=COC(C=CC1CCC1)NC(C)=O + [H] (hydrogen atom) | 113.8 |

**CS(=O)(=O)c1ccnc(CN)c1**

| bond | radicals formed | enthalpy of homolysis (kcal/mol) |
| --- | --- | --- |
| C-S | [CH3] (methyl radical) + NCc1cc([S](=O)=O)ccn1 | 72.0 |
| C-N | [CH2]c1cc(S(C)(=O)=O)ccn1 + [NH2] (amino radical) | 75.1 |
| C-H | CS(=O)(=O)c1ccnc([CH]N)c1 + [H] (hydrogen atom) | 79.2 |
| C-S | C[S](=O)=O + NCc1c[c]ccn1 | 80.4 |
| C-C | CS(=O)(=O)c1c[c]ncc1 + [CH2]N | 93.3 |
| N-H | CS(=O)(=O)c1ccnc(C[NH])c1 + [H] (hydrogen atom) | 99.8 |
| C-H | [CH2]S(=O)(=O)c1ccnc(CN)c1 + [H] (hydrogen atom) | 104.5 |
| C-H | CS(=O)(=O)c1c[c]nc(CN)c1 + [H] (hydrogen atom) | 107.6 |
| C-H | CS(=O)(=O)c1[c]c(CN)ncc1 + [H] (hydrogen atom) | 114.6 |
| C-H | CS(=O)(=O)c1[c]cnc(CN)c1 + [H] (hydrogen atom) | 115.5 |

**C=CC(=C)c1cccs1**

| bond | radicals formed | enthalpy of homolysis (kcal/mol) |
| --- | --- | --- |
| C-H | C=[C]C(=C)c1cccs1 + [H] (hydrogen atom) | 101.7 |
| C-C | [CH]=C (vinyl radical) + C=[C]c1cccs1 | 104.7 |
| C-C | C=[C]C=C + [c]1cccs1 | 110.5 |
| C-H | [CH]=CC(=C)c1cccs1 + [H] (hydrogen atom) | 111.9 |
| C-H | [CH]=C(C=C)c1cccs1 + [H] (hydrogen atom) | 113.0 |
| C-H | C=CC(=C)c1[c]ccs1 + [H] (hydrogen atom) | 114.9 |
| C-H | C=CC(=C)c1c[c]cs1 + [H] (hydrogen atom) | 115.3 |
| C-H | C=CC(=C)c1cc[c]s1 + [H] (hydrogen atom) | 117.6 |

**COC(CS(C)=O)=NCc1ccco1**

| bond | radicals formed | enthalpy of homolysis (kcal/mol) |
| --- | --- | --- |
| C-S | [CH2]C(=NCc1ccco1)OC + C[S]=O | 48.0 |
| C-S | COC(C[S]=O)=NCc1ccco1 + [CH3] (methyl radical) | 55.3 |
| C-N | COC(=[N])CS(C)=O + [CH2]c1ccco1 | 66.5 |
| C-O | [CH3] (methyl radical) + CS(=O)CC([O])=NCc1ccco1 | 74.0 |
| C-H | COC(CS(C)=O)=N[CH]c1ccco1 + [H] (hydrogen atom) | 79.4 |
| C-H | COC([CH]S(C)=O)=NCc1ccco1 + [H] (hydrogen atom) | 94.8 |
| C-C | CO[C]=NCc1ccco1 + [CH2]S(C)=O | 95.0 |
| C-O | C[O] (methoxy radical) + CS(=O)C[C]=NCc1ccco1 | 96.1 |
| C-H | [CH2]OC(CS(C)=O)=NCc1ccco1 + [H] (hydrogen atom) | 99.0 |
| C-C | [CH2]N=C(CS(C)=O)OC + [c]1ccco1 | 101.0 |
| C-H | [CH2]S(=O)CC(=NCc1ccco1)OC + [H] (hydrogen atom) | 101.8 |
| C-H | COC(CS(C)=O)=NCc1cc[c]o1 + [H] (hydrogen atom) | 119.6 |
| C-H | COC(CS(C)=O)=NCc1c[c]co1 + [H] (hydrogen atom) | 119.8 |
| C-H | COC(CS(C)=O)=NCc1[c]cco1 + [H] (hydrogen atom) | 120.1 |

**O=Cc1ccccc1O**

| bond | radicals formed | enthalpy of homolysis (kcal/mol) |
| --- | --- | --- |
| C-H | O=[C]c1ccccc1O + [H] (hydrogen atom) | 93.1 |
| O-H | [O]c1ccccc1C=O + [H] (hydrogen atom) | 95.4 |
| C-C | [CH]=O (formyl radical) + Oc1[c]cccc1 | 106.1 |
| C-H | O=Cc1cc[c]cc1O + [H] (hydrogen atom) | 112.5 |
| C-H | O=Cc1[c]cccc1O + [H] (hydrogen atom) | 113.2 |
| C-H | O=Cc1c[c]ccc1O + [H] (hydrogen atom) | 114.2 |
| C-H | O=Cc1ccc[c]c1O + [H] (hydrogen atom) | 115.2 |
| C-O | O=Cc1[c]cccc1 + [OH] (hydroxyl radical) | 118.6 |

**NN1CCC(C(=O)O)C1**

| bond | radicals formed | enthalpy of homolysis (kcal/mol) |
| --- | --- | --- |
| N-N | [NH2] (amino radical) + O=C(O)C1CC[N]C1 | 60.6 |
| N-H | [NH]N1CCC(C(=O)O)C1 + [H] (hydrogen atom) | 81.4 |
| C-H | NN1CC[C](C(=O)O)C1 + [H] (hydrogen atom) | 89.7 |
| C-C | NN1C[CH]CC1 + O=[C]O | 90.3 |
| C-H | NN1[CH]C(C(=O)O)CC1 + [H] (hydrogen atom) | 90.9 |
| C-H | NN1[CH]CC(C(=O)O)C1 + [H] (hydrogen atom) | 92.0 |
| C-H | NN1C[CH]C(C(=O)O)C1 + [H] (hydrogen atom) | 98.5 |
| C-O | NN1CCC([C]=O)C1 + [OH] (hydroxyl radical) | 109.4 |
| O-H | NN1CCC(C([O])=O)C1 + [H] (hydrogen atom) | 109.4 |